Calculated conformers of CN(C)[C@@]1(S(C)(=O)=O)CC[C@](B(O)O)(P(C)C)OC1 (gas phase, atoms numbered as in the SMILES, hydrogens last, ±0.1 kcal/mol):

conformer	shape	ΔE (kcal/mol)
1	C1-N2-C4-S5 -77°; N2-C4-S5-C6 -56°; C10-C11-B12-O13 127°; C11-B12-O13-H33 -3°; C11-B12-O14-H34 -180°; hydrogen bond O13-H···O18 2.07 Å	0.00
2	C1-N2-C4-S5 -85°; N2-C4-S5-C6 49°; C10-C11-B12-O13 124°; C11-B12-O13-H33 -3°; C11-B12-O14-H34 180°; hydrogen bond O13-H···O18 2.05 Å	2.30
3	C1-N2-C4-S5 82°; N2-C4-S5-C6 42°; C10-C11-B12-O13 -68°; C11-B12-O13-H33 -8°; C11-B12-O14-H34 177°; N2 on C4 equatorial; S5 on C4 axial; B12 on C11 axial; P15 on C11 equatorial	4.34
4	C1-N2-C4-S5 59°; N2-C4-S5-C6 51°; C10-C11-B12-O13 -49°; C11-B12-O13-H33 1°; C11-B12-O14-H34 -4°; N2 on C4 axial; S5 on C4 equatorial; B12 on C11 equatorial; P15 on C11 axial; hydrogen bond O14-H···O18 2.07 Å	4.92
5	C1-N2-C4-S5 158°; N2-C4-S5-C6 -57°; C10-C11-B12-O13 123°; C11-B12-O13-H33 176°; C11-B12-O14-H34 -177°	10.05